# Calculated geometry and vibrations of CC(C)(C)c1ccnnc1Br, C8H11BrN2 (gas phase, Å, at the energy minimum)

Vibrational wavenumbers, cm⁻¹: 73, 94, 167, 171, 220, 222, 259, 298, 320, 352, 365, 374, 399, 458, 490, 547, 597, 678, 768, 780, 866, 871, 953, 953, 966, 992, 1040, 1050, 1056, 1090, 1144, 1160, 1203, 1246, 1246, 1302, 1354, 1402, 1403, 1425, 1434, 1487, 1499, 1499, 1510, 1519, 1533, 1570, 1604, 3032, 3038, 3041, 3106, 3108, 3112, 3118, 3157, 3158, 3195, 3231
Zero-point energy: 468.4 kJ/mol
Entropy at 298.15 K (vibrations below 60 cm^-1 counted as 60): 430.9 J/(mol K)
Rotational constants (GHz): 0.949, 0.806, 0.483

22
CC(C)(C)c1ccnnc1Br C8H11BrN2
H -0.667 -0.160 2.241
C 0.343 -0.637 0.361
N -1.204 2.786 -1.834
H -1.932 0.862 0.802
C -1.362 1.200 -0.048
H 2.057 -1.178 1.544
H 2.467 -0.118 0.198
C 0.406 -1.876 -0.542
H -2.742 2.797 -0.501
C -0.188 0.565 -0.419
H -0.170 -1.837 2.057
H 1.087 -1.749 -1.377
Br 2.022 0.550 -2.342
H 0.747 -2.728 0.048
H -0.583 -2.111 -0.935
H -1.584 -1.255 1.189
C -1.827 2.292 -0.776
C 1.720 -0.322 0.958
C 0.405 1.160 -1.556
N -0.070 2.201 -2.219
H 1.659 0.540 1.622
C -0.585 -0.981 1.528